# Conformers (computed, gas phase, atoms numbered as in the SMILES, hydrogens last, ±0.4 kJ/mol)

## O=C(NC1CCC1)N[C@H]1SCSC[C@H]2CCO[C@H]21

conformer: shape | energy above the lowest (kJ/mol)
1: O1-C2-N3-C4 3°; C2-N3-C4-C5 -57°; O1-C2-N8-C9 151°; C2-N8-C9-S10 78° | 0.00
2: O1-C2-N3-C4 1°; C2-N3-C4-C5 136°; O1-C2-N8-C9 19°; C2-N8-C9-S10 75° | 1.34
3: O1-C2-N3-C4 -7°; C2-N3-C4-C5 168°; O1-C2-N8-C9 20°; C2-N8-C9-S10 77° | 1.92
4: O1-C2-N3-C4 -6°; C2-N3-C4-C5 79°; O1-C2-N8-C9 -154°; C2-N8-C9-S10 127°; hydrogen bond N3-H···O17 1.95 Å | 3.26
5: O1-C2-N3-C4 -174°; C2-N3-C4-C5 -77°; O1-C2-N8-C9 18°; C2-N8-C9-S10 77° | 4.26

## O=C(NC1CCC1)N[C@H]1SCSC[C@@H]2CCO[C@H]21

1: O1-C2-N3-C4 -7°; C2-N3-C4-C5 149°; O1-C2-N8-C9 -153°; C2-N8-C9-S10 127°; hydrogen bond N3-H···O17 1.99 Å | 0.00
2: O1-C2-N3-C4 -6°; C2-N3-C4-C5 79°; O1-C2-N8-C9 -158°; C2-N8-C9-S10 127°; hydrogen bond N3-H···O17 2.05 Å | 5.16
3: O1-C2-N3-C4 -9°; C2-N3-C4-C5 -171°; O1-C2-N8-C9 -158°; C2-N8-C9-S10 131°; hydrogen bond N3-H···O17 2.01 Å | 8.02
4: O1-C2-N3-C4 8°; C2-N3-C4-C5 -173°; O1-C2-N8-C9 170°; C2-N8-C9-S10 82° | 13.72
5: O1-C2-N3-C4 164°; C2-N3-C4-C5 84°; O1-C2-N8-C9 5°; C2-N8-C9-S10 -60° | 19.70

## O=C(NC1CCC1)N[C@H]1SCSC[C@@H]2CCO[C@@H]21

1: O1-C2-N3-C4 2°; C2-N3-C4-C5 112°; O1-C2-N8-C9 -19°; C2-N8-C9-S10 152° | 0.00
2: O1-C2-N3-C4 -7°; C2-N3-C4-C5 -80°; O1-C2-N8-C9 -150°; C2-N8-C9-S10 132°; hydrogen bond N3-H···O17 1.98 Å | 2.13
3: O1-C2-N3-C4 6°; C2-N3-C4-C5 171°; O1-C2-N8-C9 157°; C2-N8-C9-S10 78° | 6.00
4: O1-C2-N3-C4 11°; C2-N3-C4-C5 -170°; O1-C2-N8-C9 11°; C2-N8-C9-S10 -58° | 6.62
5: O1-C2-N3-C4 -8°; C2-N3-C4-C5 79°; O1-C2-N8-C9 -15°; C2-N8-C9-S10 149° | 8.38